Conformers, computed (gas phase, atoms numbered as in the SMILES, hydrogens last, from a machine-learned potential, ±0.004 eV)

**CCc1cccc(F)c1S[C@@H](C)[C@H]1CC[C@H](C)CC1**

conformer: shape | relative energy (eV)
1: C1-C2-C3-C4 -92°; C7-C9-S10-C11 59°; C9-S10-C11-C12 65°; S10-C11-C13-C14 171°; C11 on C13 equatorial; C17 on C16 equatorial | 0.000
2: C1-C2-C3-C4 2°; C7-C9-S10-C11 96°; C9-S10-C11-C12 169°; S10-C11-C13-C14 166°; C11 on C13 equatorial; C17 on C16 equatorial | 0.010
3: C1-C2-C3-C4 -92°; C7-C9-S10-C11 -98°; C9-S10-C11-C12 70°; S10-C11-C13-C14 169°; C11 on C13 equatorial; C17 on C16 equatorial | 0.012
4: C1-C2-C3-C4 94°; C7-C9-S10-C11 86°; C9-S10-C11-C12 -57°; S10-C11-C13-C14 67°; C11 on C13 equatorial; C17 on C16 equatorial | 0.015
5: C1-C2-C3-C4 96°; C7-C9-S10-C11 59°; C9-S10-C11-C12 -103°; S10-C11-C13-C14 61°; C11 on C13 equatorial; C17 on C16 equatorial | 0.042

**CCc1cccc(N)c1OC/C=N\O**

1: C1-C2-C3-C4 99°; C6-C7-N8-H23 -153°; C7-C9-O10-C11 85°; C9-O10-C11-C12 -179°; O10-C11-C12-N13 -179° | 0.000
2: C1-C2-C3-C4 74°; C6-C7-N8-H23 24°; C7-C9-O10-C11 -86°; C9-O10-C11-C12 174°; O10-C11-C12-N13 -179° | 0.025
3: C1-C2-C3-C4 73°; C6-C7-N8-H23 156°; C7-C9-O10-C11 -110°; C9-O10-C11-C12 57°; O10-C11-C12-N13 -171° | 0.034

**CCc1cccc(N)c1S(=O)(=O)c1cc(C(F)(F)F)on1**

1: C1-C2-C3-C4 86°; C6-C7-N8-H30 -19°; C7-C9-S10-O11 -18°; C9-S10-C13-C14 -74°; C14-C15-C16-F17 0°; hydrogen bond N8-H···O11 1.89 Å | 0.000
2: C1-C2-C3-C4 84°; C6-C7-N8-H30 169°; C7-C9-S10-O11 -2°; C9-S10-C13-C14 161°; C14-C15-C16-F17 123°; hydrogen bond N8-H···O11 1.88 Å | 0.012
3: C1-C2-C3-C4 97°; C6-C7-N8-H30 -157°; C7-C9-S10-O11 -177°; C9-S10-C13-C14 75°; C14-C15-C16-F17 -120°; hydrogen bond N8-H···O12 1.99 Å | 0.026
4: C1-C2-C3-C4 69°; C6-C7-N8-H30 -19°; C7-C9-S10-O11 -6°; C9-S10-C13-C14 -136°; C14-C15-C16-F17 118°; hydrogen bond N8-H···O11 1.88 Å | 0.041